Computed proton affinities of C=Cc1cccc(C(=O)CC(C)(C)C)c1 (isolated molecules, 298.15 K, ±0.03 eV):

ion formed: atom, proton affinity (eV)
- C=Cc1cccc(C(=[OH+])CC(C)(C)C)c1: O, 9.159